# Calculated deprotonation enthalpy by substituent (isolated molecules, 298.15 K, ±0.5 kcal/mol)

| substituent | molecule | product | deprotonation enthalpy (kcal/mol) |
| --- | --- | --- | --- |
| methoxycarbonyl | COC(=O)C(O)C(=O)Cc1ccc(Cl)cc1 | COC(=O)[C-](O)C(=O)Cc1ccc(Cl)cc1 | 334.0 |
| silyl | O=C(Cc1ccc(Cl)cc1)C(O)[SiH3] | O=C(Cc1ccc(Cl)cc1)[C-](O)[SiH3] | 341.8 |
| cyanomethyl | N#CCC(O)C(=O)Cc1ccc(Cl)cc1 | N#CC[C-](O)C(=O)Cc1ccc(Cl)cc1 | 344.7 |
| isopropenyl | C=C(C)C(O)C(=O)Cc1ccc(Cl)cc1 | C=C(C)[C-](O)C(=O)Cc1ccc(Cl)cc1 | 346.5 |
| bromo | O=C(Cc1ccc(Cl)cc1)C(O)Br | O=C(Cc1ccc(Cl)cc1)[C-](O)Br | 351.3 |
| H | O=C(CO)Cc1ccc(Cl)cc1 | O=C([CH-]O)Cc1ccc(Cl)cc1 | 352.8 |